## Bonds broken and formed (computed, gas phase, 298.15 K, bond dissociation enthalpies in kJ/mol, machine-learned potential, ±3 kJ/mol)

O=C(Cc1cn[nH]c1)c1cnnc(C(=O)O)n1 + hydrogen fluoride, F → O=C(O)F + O=C(Cc1cn[nH]c1)c1cnncn1: ΔH 22 kJ/mol
  broken: C-C in O=C(Cc1cn[nH]c1)c1cnnc(C(=O)O)n1 423, F-H in hydrogen fluoride, F 570
  formed: C-F in O=C(O)F 509, C-H in O=C(Cc1cn[nH]c1)c1cnncn1 462